**Reaction enthalpies from bond strengths (calculated, gas phase, 298.15 K, bond dissociation enthalpies in kcal/mol, ±0.5 kcal/mol)**

CC(C)C(=O)C(=O)Br + hydrogen peroxide, OO -> O=C(O)C(=O)Br + 2-propanol, CC(C)O
Broken: C-C in CC(C)C(=O)C(=O)Br 83.3, O-O in hydrogen peroxide, OO 50.1
Formed: C-O in O=C(O)C(=O)Br 104.7, C-O in 2-propanol, CC(C)O 95.4
ΔH = 133.4 - 200.1 = -66.7 kcal/mol